# Bond dissociation enthalpy by substituent (calculated, gas phase, 298.15 K, ±0.02 eV)

substituent: molecule, product, bond dissociation enthalpy (eV)
methylsulfonyl: CS(=O)(=O)C1CCN(S)C1, CS(=O)(=O)C1C[CH]N(S)C1 + [H], 4.013
mercapto: SC1CCN(S)C1, SC1C[CH]N(S)C1 + [H], 3.986
bromo: SN1CCC(Br)C1, SN1[CH]CC(Br)C1 + [H], 3.991
carboxy: O=C(O)C1CCN(S)C1, O=C(O)C1C[CH]N(S)C1 + [H], 4.021
chloro: SN1CCC(Cl)C1, SN1[CH]CC(Cl)C1 + [H], 3.997
phenyl: SN1CCC(c2ccccc2)C1, SN1[CH]CC(c2ccccc2)C1 + [H], 3.980
nitro: O=[N+]([O-])C1CCN(S)C1, O=[N+]([O-])C1C[CH]N(S)C1 + [H], 4.055
carbamoyl: NC(=O)C1CCN(S)C1, NC(=O)C1C[CH]N(S)C1 + [H], 4.061
H: SN1CCCC1, SN1[CH]CCC1 + [H], 3.984
acetamido: CC(=O)NC1CCN(S)C1, CC(=O)NC1C[CH]N(S)C1 + [H], 3.996
cyano: N#CC1CCN(S)C1, N#CC1C[CH]N(S)C1 + [H], 4.002
amino: NC1CCN(S)C1, NC1C[CH]N(S)C1 + [H], 4.008
cyclopropyl: SN1CCC(C2CC2)C1, SN1[CH]CC(C2CC2)C1 + [H], 3.975
acetyl: CC(=O)C1CCN(S)C1, CC(=O)C1C[CH]N(S)C1 + [H], 4.012
vinyl: C=CC1CCN(S)C1, C=CC1C[CH]N(S)C1 + [H], 3.974
methoxy: COC1CCN(S)C1, COC1C[CH]N(S)C1 + [H], 4.014
hydroxymethyl: OCC1CCN(S)C1, OCC1C[CH]N(S)C1 + [H], 4.013
acetoxy: CC(=O)OC1CCN(S)C1, CC(=O)OC1C[CH]N(S)C1 + [H], 4.038
benzyl: SN1CCC(Cc2ccccc2)C1, SN1[CH]CC(Cc2ccccc2)C1 + [H], 3.984
fluoro: FC1CCN(S)C1, FC1C[CH]N(S)C1 + [H], 4.053

benzyl: CCOCCc1ccccc1, C[CH]OCCc1ccccc1 + [H], 4.127
chloro: CCOCCl, C[CH]OCCl + [H], 4.190
trifluoromethyl: CCOCC(F)(F)F, C[CH]OCC(F)(F)F + [H], 4.162
amino: CCOCN, C[CH]OCN + [H], 4.101
dimethylamino: CCOCN(C)C, C[CH]OCN(C)C + [H], 4.106
bromo: CCOCBr, C[CH]OCBr + [H], 4.195
mercapto: CCOCS, C[CH]OCS + [H], 4.173
nitro: CCOC[N+](=O)[O-], C[CH]OC[N+](=O)[O-] + [H], 4.232
hydroxy: CCOCO, C[CH]OCO + [H], 4.151
methyl: CCOCC (diethyl ether), C[CH]OCC + [H], 4.117
carboxy: CCOCC(=O)O, C[CH]OCC(=O)O + [H], 4.180
phenyl: CCOCc1ccccc1, C[CH]OCc1ccccc1 + [H], 4.131
methoxy: CCOCOC, C[CH]OCOC + [H], 4.147
trifluoromethoxy: CCOCOC(F)(F)F, C[CH]OCOC(F)(F)F + [H], 4.191
cyano: CCOCC#N, C[CH]OCC#N + [H], 4.181
carbamoyl: CCOCC(N)=O, C[CH]OCC(N)=O + [H], 4.154
acetyl: CCOCC(C)=O, C[CH]OCC(C)=O + [H], 4.144
ethynyl: C#CCOCC, C#CCO[CH]C + [H], 4.146
methoxycarbonyl: CCOCC(=O)OC, C[CH]OCC(=O)OC + [H], 4.150
ethyl: CCCOCC, C[CH]OCCC + [H], 4.117

methyl: CCNc1cccc(C(C)C)c1, CCNc1[c]ccc(C(C)C)c1 + [H], 4.898
carboxy: CC(C)c1cccc(NCC(=O)O)c1, CC(C)c1cc[c]c(NCC(=O)O)c1 + [H], 4.901
ethynyl: C#CCNc1cccc(C(C)C)c1, C#CCNc1[c]ccc(C(C)C)c1 + [H], 4.887
hydroxymethyl: CC(C)c1cccc(NCCO)c1, CC(C)c1cc[c]c(NCCO)c1 + [H], 4.881
methylthio: CSCNc1cccc(C(C)C)c1, CSCNc1[c]ccc(C(C)C)c1 + [H], 4.884
cyclopropyl: CC(C)c1cccc(NCC2CC2)c1, CC(C)c1cc[c]c(NCC2CC2)c1 + [H], 4.892
fluoro: CC(C)c1cccc(NCF)c1, CC(C)c1cc[c]c(NCF)c1 + [H], 4.910
hydroxy: CC(C)c1cccc(NCO)c1, CC(C)c1cc[c]c(NCO)c1 + [H], 4.864
chloro: CC(C)c1cccc(NCCl)c1, CC(C)c1cc[c]c(NCCl)c1 + [H], 4.914
bromo: CC(C)c1cccc(NCBr)c1, CC(C)c1cc[c]c(NCBr)c1 + [H], 4.925
benzyl: CC(C)c1cccc(NCCc2ccccc2)c1, CC(C)c1cc[c]c(NCCc2ccccc2)c1 + [H], 4.879
methoxy: COCNc1cccc(C(C)C)c1, COCNc1[c]ccc(C(C)C)c1 + [H], 4.908
methylsulfonyl: CC(C)c1cccc(NCS(C)(=O)=O)c1, CC(C)c1cc[c]c(NCS(C)(=O)=O)c1 + [H], 4.874
cyano: CC(C)c1cccc(NCC#N)c1, CC(C)c1cc[c]c(NCC#N)c1 + [H], 4.897
mercapto: CC(C)c1cccc(NCS)c1, CC(C)c1cc[c]c(NCS)c1 + [H], 4.872
dimethylamino: CC(C)c1cccc(NCN(C)C)c1, CC(C)c1cc[c]c(NCN(C)C)c1 + [H], 4.905
vinyl: C=CCNc1cccc(C(C)C)c1, C=CCNc1[c]ccc(C(C)C)c1 + [H], 4.903
acetyl: CC(=O)CNc1cccc(C(C)C)c1, CC(=O)CNc1[c]ccc(C(C)C)c1 + [H], 4.896
acetamido: CC(=O)NCNc1cccc(C(C)C)c1, CC(=O)NCNc1[c]ccc(C(C)C)c1 + [H], 4.851
formyl: CC(C)c1cccc(NCC=O)c1, CC(C)c1cc[c]c(NCC=O)c1 + [H], 4.896